Geometry, calculated (gas phase, Å, at the energy minimum):

27
C9H15FO2
F -3.019 1.355 -1.438
C -1.270 -0.186 1.443
H -1.759 1.821 0.790
H -1.222 0.059 2.505
C 1.490 -0.520 -1.309
C -2.209 0.442 -0.764
O 0.890 2.046 0.631
H 1.906 0.489 -1.262
H 1.996 1.694 2.567
H -0.908 0.154 -2.436
H 1.359 -0.748 -2.369
H -1.706 -1.185 1.369
C -2.157 0.809 0.701
H -2.682 -0.538 -0.887
C 0.899 0.998 1.226
H -0.306 -1.529 -0.761
H 0.670 -1.081 1.345
C 0.108 -0.517 -0.659
C 2.463 -1.518 -0.695
H -3.163 0.805 1.118
O 1.589 0.839 2.378
C 0.151 -0.258 0.856
H 2.039 -2.523 -0.691
C -0.833 0.445 -1.388
H 3.392 -1.551 -1.261
H -0.434 1.458 -1.344
H 2.717 -1.260 0.333

Structure: CC[C@@H]1C[C@H](F)CC[C@@H]1C(=O)O